Bond dissociation enthalpy by substituent, calculated (gas phase, 298.15 K, ±0.5 kcal/mol):

| substituent | molecule | product | bond dissociation enthalpy (kcal/mol) |
| --- | --- | --- | --- |
| H | CSSCCCl | C[S] + [S]CCCl | 65.0 |
| acetyl | CC(=O)CSSCCCl | CC(=O)C[S] + [S]CCCl | 66.3 |
| bromo | ClCCSSCBr | [S]CCCl + [S]CBr | 66.8 |
| 2-oxopropyl | CC(=O)CCSSCCCl | CC(=O)CC[S] + [S]CCCl | 67.3 |
| 4-fluorophenyl | Fc1ccc(CSSCCCl)cc1 | Fc1ccc(C[S])cc1 + [S]CCCl | 68.9 |
| 4-methoxyphenyl | COc1ccc(CSSCCCl)cc1 | COc1ccc(C[S])cc1 + [S]CCCl | 69.2 |